Computed bond strengths of CCC1CCN(C)CC1 (gas phase, 298.15 K, from a machine-learned potential, ±0.5 kcal/mol)

bond: radicals formed; bond dissociation enthalpy (kcal/mol)
C-N: CCC1CC[N]CC1 + methyl radical ([CH3]); 80.7
C-C: ethyl radical ([CH2]C) + CN1CC[CH]CC1; 88.1
C-C: methyl radical ([CH3]) + [CH2]C1CCN(C)CC1; 89.5
C-H: CCC1C[CH]N(C)CC1 + hydrogen atom ([H]); 92.0
C-H: [CH2]N1CCC(CC)CC1 + hydrogen atom ([H]); 93.8
C-H: CC[C]1CCN(C)CC1 + hydrogen atom ([H]); 97.6
C-H: C[CH]C1CCN(C)CC1 + hydrogen atom ([H]); 98.8
C-H: CCC1[CH]CN(C)CC1 + hydrogen atom ([H]); 100.4
C-H: [CH2]CC1CCN(C)CC1 + hydrogen atom ([H]); 101.4